Reaction energies, calculated (isolated molecules, 298.15 K, ±2 to 5 kJ/mol)

reaction	type	reaction enthalpy (kJ/mol)	ΔG (kJ/mol)
OCCCCCCF ⇌ C=CCCCCF + water, O	reverse of the addition of water to the C=C bond	34	-13
1-butene, C=CCC + CCCF ⇌ C=CCCCCF + methane, C	reverse of the exchange of groups with methane	-11	-4
FCCCCCCCl ⇌ C=CCCCCF + hydrogen chloride, Cl	reverse of the addition of hydrogen chloride to the C=C bond	59	12
C=CCC(Cl)CCF + hydrogen chloride, Cl ⇌ C=CCCCCF + chlorine, ClCl	reverse of the chlorination of a saturated carbon	133	129
CCCCCCF ⇌ C=CCCCCF + hydrogen, [H][H]	reverse of the hydrogenation of the C=C bond	126	90
C=CCCC(Cl)CF + hydrogen chloride, Cl ⇌ C=CCCCCF + chlorine, ClCl	reverse of the chlorination of a saturated carbon	130	125
CC(Cl)CCCCF ⇌ C=CCCCCF + hydrogen chloride, Cl	reverse of the addition of hydrogen chloride to the C=C bond	76	30
CC(O)CCCCF ⇌ C=CCCCCF + water, O	reverse of the addition of water to the C=C bond	51	3
O=[N+]([O-])c1ccc(COCC(O)Cl)cc1 + hydrogen chloride, Cl ⇌ O=[N+]([O-])c1ccc(COCCO)cc1 + chlorine, ClCl	reverse of the chlorination of a saturated carbon	139	134
C=COCc1ccc([N+](=O)[O-])cc1 + water, O ⇌ O=[N+]([O-])c1ccc(COCCO)cc1	reverse of the loss of water	-26	19
O=[N+]([O-])c1ccc(COCCO)cc1[N+](=O)[O-] + water, O ⇌ O=[N+]([O-])c1ccc(COCCO)cc1 + nitric acid, O[N+](=O)[O-]	reverse of the nitration of the aromatic ring with nitric acid	79	74
COCCO + Cc1ccc([N+](=O)[O-])cc1 ⇌ O=[N+]([O-])c1ccc(COCCO)cc1 + methane, C	reverse of the exchange of groups with methane	-16	-2
O=[N+]([O-])c1ccc(COCCO)cc1Cl + hydrogen chloride, Cl ⇌ O=[N+]([O-])c1ccc(COCCO)cc1 + chlorine, ClCl	reverse of the chlorination of the aromatic ring	93	90
Nc1ccc(COCCO)cc1 + 2 water, O ⇌ O=[N+]([O-])c1ccc(COCCO)cc1 + 3 hydrogen, [H][H]	reverse of the reduction of the nitro group with hydrogen	459	446
ethanol, CCO + COCc1ccc([N+](=O)[O-])cc1 ⇌ O=[N+]([O-])c1ccc(COCCO)cc1 + methane, C	reverse of the exchange of groups with methane	-27	-14
O=[N+]([O-])c1ccc(COCCO)c([N+](=O)[O-])c1 + water, O ⇌ O=[N+]([O-])c1ccc(COCCO)cc1 + nitric acid, O[N+](=O)[O-]	reverse of the nitration of the aromatic ring with nitric acid	106	98
acetic acid, CC(=O)O + CN=C(CBr)OC ⇌ COC(CBr)=NCC(=O)O + methane, C	reverse of the exchange of groups with methane	-13	2
COC(CBr)NCC(=O)O ⇌ COC(CBr)=NCC(=O)O + hydrogen, [H][H]	reverse of the hydrogenation of the C=N bond	62	26
CCN=C(CBr)OC + formic acid, O=CO ⇌ COC(CBr)=NCC(=O)O + methane, C	reverse of the exchange of groups with methane	-35	-26
CNC(=O)CN=C(CBr)OC + water, O ⇌ COC(CBr)=NCC(=O)O + methylamine, CN	reverse of the condensation of the acid with methylamine	38	35
O=C(O)CN=C(CBr)OCCl + hydrogen chloride, Cl ⇌ COC(CBr)=NCC(=O)O + chlorine, ClCl	reverse of the chlorination of a saturated carbon	113	111
COC(CCl)=NCC(=O)O + hydrogen bromide, Br ⇌ COC(CBr)=NCC(=O)O + hydrogen chloride, Cl	reverse of the exchange of bromine for chlorine	-13	-12
COC(CBr)=NC(Cl)C(=O)O + hydrogen chloride, Cl ⇌ COC(CBr)=NCC(=O)O + chlorine, ClCl	reverse of the chlorination of a saturated carbon	111	107
CN=C(CBr)OC + carbon dioxide, O=C=O ⇌ COC(CBr)=NCC(=O)O	reverse of the loss of carbon dioxide	25	74
CC(F)C(C(NC(=O)c1cnns1)C(F)(F)F)S(N)(=O)=O ⇌ CC1(F)C(S(N)(=O)=O)C1(NC(=O)c1cnns1)C(F)(F)F + hydrogen, [H][H]	reverse of the opening of the three-membered ring with hydrogen	165	130
CC1(F)C(NC(=O)c2cnns2)(C(F)(F)F)C1(Cl)S(N)(=O)=O + hydrogen chloride, Cl ⇌ CC1(F)C(S(N)(=O)=O)C1(NC(=O)c1cnns1)C(F)(F)F + chlorine, ClCl	reverse of the chlorination of a saturated carbon	78	73
CC1(F)C(S(N)(=O)=O)C1(N)C(F)(F)F + O=C(O)c1cnns1 ⇌ CC1(F)C(S(N)(=O)=O)C1(NC(=O)c1cnns1)C(F)(F)F + water, O	reverse of the hydrolysis of the C(=O)-N bond	-22	-7
CC1(F)C(S(N)(=O)=O)C1(NC(=O)c1snnc1[N+](=O)[O-])C(F)(F)F + water, O ⇌ CC1(F)C(S(N)(=O)=O)C1(NC(=O)c1cnns1)C(F)(F)F + nitric acid, O[N+](=O)[O-]	reverse of the nitration of the aromatic ring with nitric acid	85	76
CC1(F)C(S(N)(=O)=O)C1(C)NC(=O)c1cnns1 + fluoroform, FC(F)F ⇌ CC1(F)C(S(N)(=O)=O)C1(NC(=O)c1cnns1)C(F)(F)F + methane, C	reverse of the exchange of groups with methane	-6	3
CC(F)(CS(N)(=O)=O)C(NC(=O)c1cnns1)C(F)(F)F ⇌ CC1(F)C(S(N)(=O)=O)C1(NC(=O)c1cnns1)C(F)(F)F + hydrogen, [H][H]	reverse of the opening of the three-membered ring with hydrogen	174	141
CC1(F)C(S(N)(=O)=O)C1(NC(=O)c1snnc1Cl)C(F)(F)F + hydrogen chloride, Cl ⇌ CC1(F)C(S(N)(=O)=O)C1(NC(=O)c1cnns1)C(F)(F)F + chlorine, ClCl	reverse of the chlorination of the aromatic ring	92	91
CC1(F)C(S(N)(=O)=O)C1(NC=O)C(F)(F)F + Cc1cnns1 ⇌ CC1(F)C(S(N)(=O)=O)C1(NC(=O)c1cnns1)C(F)(F)F + methane, C	reverse of the exchange of groups with methane	-22	-8
C=CC=C(C(=O)[Si](C)(C)C)c1ccc(OC)c(Cl)c1 + hydrogen chloride, Cl ⇌ C=CC=C(C(=O)[Si](C)(C)C)c1ccc(OC)cc1 + chlorine, ClCl	reverse of the chlorination of the aromatic ring	116	113
COc1ccc(C(=CCCBr)C(=O)[Si](C)(C)C)cc1 ⇌ C=CC=C(C(=O)[Si](C)(C)C)c1ccc(OC)cc1 + hydrogen bromide, Br	reverse of the addition of hydrogen bromide to the C=C bond	54	7
COc1ccc(C(=CC(Br)CBr)C(=O)[Si](C)(C)C)cc1 ⇌ C=CC=C(C(=O)[Si](C)(C)C)c1ccc(OC)cc1 + bromine, BrBr	reverse of the addition of bromine to the C=C bond	108	58
COc1ccc(C(=CC(C)O)C(=O)[Si](C)(C)C)cc1 ⇌ C=CC=C(C(=O)[Si](C)(C)C)c1ccc(OC)cc1 + water, O	reverse of the addition of water to the C=C bond	38	-10
C=CC=C(C(=O)[Si](C)(C)C)c1ccc(OC)cc1Cl + hydrogen chloride, Cl ⇌ C=CC=C(C(=O)[Si](C)(C)C)c1ccc(OC)cc1 + chlorine, ClCl	reverse of the chlorination of the aromatic ring	123	120
C=CC=C(C(=O)[Si](C)(C)C)c1ccc(OCCl)cc1 + hydrogen chloride, Cl ⇌ C=CC=C(C(=O)[Si](C)(C)C)c1ccc(OC)cc1 + chlorine, ClCl	reverse of the chlorination of a saturated carbon	126	122
C=CC=C(c1ccc(OC)cc1)C(O)(O)[Si](C)(C)C ⇌ C=CC=C(C(=O)[Si](C)(C)C)c1ccc(OC)cc1 + water, O	reverse of the hydration of the carbonyl group	16	-34
C=CCC(Cl)(C(=O)[Si](C)(C)C)c1ccc(OC)cc1 ⇌ C=CC=C(C(=O)[Si](C)(C)C)c1ccc(OC)cc1 + hydrogen chloride, Cl	reverse of the addition of hydrogen chloride to the C=C bond	35	-11
N#CCC1NC1c1sccc1Cl + hydrogen chloride, Cl ⇌ N#CCC1NC1c1cccs1 + chlorine, ClCl	reverse of the chlorination of the aromatic ring	118	117
hydrogen cyanide, C#N + CCC1NC1c1cccs1 ⇌ N#CCC1NC1c1cccs1 + methane, C	reverse of the exchange of groups with methane	-43	-39
N#CCC1NC1c1cc([N+](=O)[O-])cs1 + water, O ⇌ N#CCC1NC1c1cccs1 + nitric acid, O[N+](=O)[O-]	reverse of the nitration of the aromatic ring with nitric acid	120	113
N#CCC1(Cl)NC1c1cccs1 + hydrogen chloride, Cl ⇌ N#CCC1NC1c1cccs1 + chlorine, ClCl	reverse of the chlorination of a saturated carbon	124	121
acetonitrile, CC#N + CC1NC1c1cccs1 ⇌ N#CCC1NC1c1cccs1 + methane, C	reverse of the exchange of groups with methane	-6	0
N#CC(Cl)C1NC1c1cccs1 + hydrogen chloride, Cl ⇌ N#CCC1NC1c1cccs1 + chlorine, ClCl	reverse of the chlorination of a saturated carbon	99	97
NC(=O)CC1NC1c1cccs1 ⇌ N#CCC1NC1c1cccs1 + water, O	reverse of the addition of water to the C≡N bond	77	31
N#CCC1NC1c1cc(Cl)cs1 + hydrogen chloride, Cl ⇌ N#CCC1NC1c1cccs1 + chlorine, ClCl	reverse of the chlorination of the aromatic ring	115	113
COc1ccncc1C + NNC(O)Sc1nncs1 ⇌ COc1ccncc1C(O)(NN)Sc1nncs1 + methane, C	reverse of the exchange of groups with methane	-30	-13
COc1ccncc1C(O)(NN)Sc1nnc([N+](=O)[O-])s1 + water, O ⇌ COc1ccncc1C(O)(NN)Sc1nncs1 + nitric acid, O[N+](=O)[O-]	reverse of the nitration of the aromatic ring with nitric acid	88	81
NNC(O)(Sc1nncs1)c1cnccc1OCCl + hydrogen chloride, Cl ⇌ COc1ccncc1C(O)(NN)Sc1nncs1 + chlorine, ClCl	reverse of the chlorination of a saturated carbon	123	119
COc1cc(Cl)ncc1C(O)(NN)Sc1nncs1 + hydrogen chloride, Cl ⇌ COc1ccncc1C(O)(NN)Sc1nncs1 + chlorine, ClCl	reverse of the chlorination of the aromatic ring	117	115
COc1c([N+](=O)[O-])cncc1C(O)(NN)Sc1nncs1 + water, O ⇌ COc1ccncc1C(O)(NN)Sc1nncs1 + nitric acid, O[N+](=O)[O-]	reverse of the nitration of the aromatic ring with nitric acid	68	64
COc1ccnc(Cl)c1C(O)(NN)Sc1nncs1 + hydrogen chloride, Cl ⇌ COc1ccncc1C(O)(NN)Sc1nncs1 + chlorine, ClCl	reverse of the chlorination of the aromatic ring	73	72
COc1ccncc1C(O)(NN)S(=O)c1nncs1 + water, O ⇌ COc1ccncc1C(O)(NN)Sc1nncs1 + hydrogen peroxide, OO	reverse of the oxidation of the sulfur atom with hydrogen peroxide	189	183
C=CC=C(Oc1cccc(Cl)c1)C(=O)S(C)=O + hydrogen chloride, Cl ⇌ C=CC=C(Oc1ccccc1)C(=O)S(C)=O + chlorine, ClCl	reverse of the chlorination of the aromatic ring	122	119
C=CCC(O)(Oc1ccccc1)C(=O)S(C)=O ⇌ C=CC=C(Oc1ccccc1)C(=O)S(C)=O + water, O	reverse of the addition of water to the C=C bond	44	-4
C=CCC(Cl)(Oc1ccccc1)C(=O)S(C)=O ⇌ C=CC=C(Oc1ccccc1)C(=O)S(C)=O + hydrogen chloride, Cl	reverse of the addition of hydrogen chloride to the C=C bond	25	-21
CS(=O)C(=O)C(=CCCCl)Oc1ccccc1 ⇌ C=CC=C(Oc1ccccc1)C(=O)S(C)=O + hydrogen chloride, Cl	reverse of the addition of hydrogen chloride to the C=C bond	45	-1
CS(=O)C(=O)C(=CC(Br)CBr)Oc1ccccc1 ⇌ C=CC=C(Oc1ccccc1)C(=O)S(C)=O + bromine, BrBr	reverse of the addition of bromine to the C=C bond	102	52
CCC=C(Oc1ccccc1)C(=O)S(C)=O ⇌ C=CC=C(Oc1ccccc1)C(=O)S(C)=O + hydrogen, [H][H]	reverse of the hydrogenation of the C=C bond	110	75
CS(=O)C(=O)C1(Oc2ccccc2)C=CCCC1 ⇌ C=CC=C(Oc1ccccc1)C(=O)S(C)=O + ethylene, C=C	reverse of the Diels-Alder reaction with ethylene	150	88
C=CC1CC=CCC1(Oc1ccccc1)C(=O)S(C)=O ⇌ C=CC=C(Oc1ccccc1)C(=O)S(C)=O + 1,3-butadiene, C=CC=C	reverse of the Diels-Alder reaction with 1,3-butadiene	133	70
CC(O)(C#N)CC1(C)OCCO1 ⇌ CC(=O)CC1(C)OCCO1 + hydrogen cyanide, C#N	reverse of the addition of hydrogen cyanide to the carbonyl group	56	4
CC1(CC(=O)CCl)OCCO1 + hydrogen chloride, Cl ⇌ CC(=O)CC1(C)OCCO1 + chlorine, ClCl	reverse of the chlorination of a saturated carbon	107	104
CC(O)(O)CC1(C)OCCO1 ⇌ CC(=O)CC1(C)OCCO1 + water, O	reverse of the hydration of the carbonyl group	28	-24
acetaldehyde, CC=O + CCC1(C)OCCO1 ⇌ CC(=O)CC1(C)OCCO1 + methane, C	reverse of the exchange of groups with methane	-35	-27
CC(O)CC1(C)OCCO1 ⇌ CC(=O)CC1(C)OCCO1 + hydrogen, [H][H]	reverse of the hydrogenation of the C=O bond	68	28
CC(=O)CC1(C)OCC(Cl)O1 + hydrogen chloride, Cl ⇌ CC(=O)CC1(C)OCCO1 + chlorine, ClCl	reverse of the chlorination of a saturated carbon	141	138
CC(CC1(C)OCCO1)=NO + water, O ⇌ CC(=O)CC1(C)OCCO1 + hydroxylamine, NO	reverse of the oxime formation	47	42
COC(C)(O)CC1(C)OCCO1 ⇌ CC(=O)CC1(C)OCCO1 + methanol, CO	reverse of the addition of methanol to the carbonyl group	43	-16
CC(CN)P(C)CCl + hydrogen chloride, Cl ⇌ CC(CN)P(C)C + chlorine, ClCl	reverse of the chlorination of a saturated carbon	116	113
CP(C)C(C)(Cl)CN + hydrogen chloride, Cl ⇌ CC(CN)P(C)C + chlorine, ClCl	reverse of the chlorination of a saturated carbon	138	134
ethylamine, CCN + CCP(C)C ⇌ CC(CN)P(C)C + methane, C	reverse of the exchange of groups with methane	-13	-2
COP(=O)(OC)C(Cl)c1ccc(F)cc1 + hydrogen chloride, Cl ⇌ COP(=O)(Cc1ccc(F)cc1)OC + chlorine, ClCl	reverse of the chlorination of a saturated carbon	101	99
methanol, CO + COP(=O)(O)Cc1ccc(F)cc1 ⇌ COP(=O)(Cc1ccc(F)cc1)OC + water, O	reverse of the hydrolysis of the phosphate	-13	-8
COP(=O)(Cc1ccc(F)cc1)OCCl + hydrogen chloride, Cl ⇌ COP(=O)(Cc1ccc(F)cc1)OC + chlorine, ClCl	reverse of the chlorination of a saturated carbon	123	118
COP(=O)(Cc1ccc(F)c([N+](=O)[O-])c1)OC + water, O ⇌ COP(=O)(Cc1ccc(F)cc1)OC + nitric acid, O[N+](=O)[O-]	reverse of the nitration of the aromatic ring with nitric acid	97	91
COP(=O)(Cc1ccc(F)c(Cl)c1)OC + hydrogen chloride, Cl ⇌ COP(=O)(Cc1ccc(F)cc1)OC + chlorine, ClCl	reverse of the chlorination of the aromatic ring	112	108
COP(C)(=O)OC + Cc1ccc(F)cc1 ⇌ COP(=O)(Cc1ccc(F)cc1)OC + methane, C	reverse of the exchange of groups with methane	-12	4
COP(=O)(Cc1ccc(F)cc1Cl)OC + hydrogen chloride, Cl ⇌ COP(=O)(Cc1ccc(F)cc1)OC + chlorine, ClCl	reverse of the chlorination of the aromatic ring	119	116
COP(=O)(Cc1ccc(F)cc1[N+](=O)[O-])OC + water, O ⇌ COP(=O)(Cc1ccc(F)cc1)OC + nitric acid, O[N+](=O)[O-]	reverse of the nitration of the aromatic ring with nitric acid	109	101
C#Cc1ccc(C(C)=NC)[nH]1 + water, O ⇌ C#Cc1ccc(C(C)=O)[nH]1 + methylamine, CN	reverse of the imine formation with methylamine	3	-2
C#Cc1ccc(C(=O)CCl)[nH]1 + hydrogen chloride, Cl ⇌ C#Cc1ccc(C(C)=O)[nH]1 + chlorine, ClCl	reverse of the chlorination of a saturated carbon	100	96
C#Cc1ccc(C(C)(O)O)[nH]1 ⇌ C#Cc1ccc(C(C)=O)[nH]1 + water, O	reverse of the hydration of the carbonyl group	-2	-52
C#Cc1ccc(C(C)O)[nH]1 ⇌ C#Cc1ccc(C(C)=O)[nH]1 + hydrogen, [H][H]	reverse of the hydrogenation of the C=O bond	35	-3
C#Cc1ccc(C=O)[nH]1 + ethane, CC ⇌ C#Cc1ccc(C(C)=O)[nH]1 + methane, C	reverse of the exchange of groups with methane	-42	-41
C=Cc1ccc(C(C)=O)[nH]1 ⇌ C#Cc1ccc(C(C)=O)[nH]1 + hydrogen, [H][H]	reverse of the hydrogenation of the C#C bond to C=C	178	142
C#Cc1cc(Cl)c(C(C)=O)[nH]1 + hydrogen chloride, Cl ⇌ C#Cc1ccc(C(C)=O)[nH]1 + chlorine, ClCl	reverse of the chlorination of the aromatic ring	110	106
C#Cc1ccc(C(C)=NO)[nH]1 + water, O ⇌ C#Cc1ccc(C(C)=O)[nH]1 + hydroxylamine, NO	reverse of the oxime formation	41	31